**Vibrations, calculated (gas phase, harmonic)**

**CS(=O)(=O)/C=C/C=N\c1ccc(Cl)cc1, C10H10ClNO2S**

Frequencies (harmonic, cm-1): 24, 28, 42, 80, 98, 153, 176, 207, 232, 264, 293, 303, 334, 343, 380, 417, 428, 476, 512, 536, 568, 613, 641, 684, 738, 764, 797, 816, 834, 848, 859, 955, 967, 974, 978, 983, 1010, 1032, 1118, 1120, 1126, 1176, 1186, 1216, 1227, 1296, 1306, 1322, 1353, 1384, 1416, 1432, 1461, 1462, 1522, 1614, 1637, 1642, 1675, 3060, 3121, 3165, 3176, 3181, 3188, 3194, 3201, 3214, 3217
Zero-point energy: 5.009 eV
Entropy at 298.15 K (vibrations below 60 cm^-1 counted as 60): 509.1 J/(mol K)
Rotational constants (GHz): 0.900, 0.195, 0.173

**CS(=O)(=O)/C=C\C=N\c1ccc(Cl)cc1, C10H10ClNO2S**

Frequencies (harmonic, cm-1): 17, 33, 40, 62, 134, 154, 192, 204, 230, 247, 267, 305, 337, 360, 389, 421, 440, 486, 502, 522, 553, 624, 644, 703, 721, 741, 748, 815, 835, 851, 861, 966, 974, 978, 982, 1003, 1008, 1031, 1102, 1118, 1124, 1177, 1188, 1233, 1242, 1300, 1324, 1347, 1356, 1370, 1407, 1436, 1459, 1462, 1523, 1615, 1626, 1634, 1668, 3059, 3143, 3165, 3170, 3176, 3191, 3195, 3202, 3214, 3218
Zero-point energy: 5.010 eV
Entropy at 298.15 K (vibrations below 60 cm^-1 counted as 60): 508.6 J/(mol K)
Rotational constants (GHz): 1.410, 0.156, 0.146

**CS(=O)(=O)/C=C/C=N/c1cccs1, C8H9NO2S2**

Frequencies (harmonic, cm-1): 28, 45, 58, 76, 137, 167, 208, 209, 237, 296, 325, 346, 364, 457, 462, 508, 526, 547, 583, 643, 698, 709, 758, 764, 806, 842, 857, 872, 923, 960, 974, 983, 1009, 1053, 1102, 1163, 1175, 1192, 1237, 1254, 1296, 1353, 1364, 1382, 1406, 1461, 1462, 1462, 1567, 1625, 1663, 3045, 3060, 3164, 3177, 3186, 3194, 3224, 3237, 3253
Zero-point energy: 4.348 eV
Entropy at 298.15 K (vibrations below 60 cm^-1 counted as 60): 482.4 J/(mol K)
Rotational constants (GHz): 2.365, 0.193, 0.186

**CS(=O)(=O)/N=C/C=C/C#N, C5H6N2O2S**

Frequencies (harmonic, cm-1): 48, 77, 82, 165, 176, 208, 249, 264, 327, 340, 396, 474, 510, 519, 537, 605, 765, 814, 849, 983, 986, 995, 1018, 1027, 1177, 1200, 1268, 1318, 1361, 1379, 1396, 1460, 1465, 1639, 1680, 2278, 3069, 3085, 3174, 3188, 3189, 3207
Zero-point energy: 3.034 eV
Entropy at 298.15 K (vibrations below 60 cm^-1 counted as 60): 426.7 J/(mol K)
Rotational constants (GHz): 4.206, 0.404, 0.400